Vibrations (calculated, isolated molecules, harmonic)

**C=CCC(=O)O[C@@H](C)Cc1ccco1, C11H14O3**

Harmonic vibrations (cm^-1): 22, 31, 50, 57, 92, 111, 136, 142, 232, 257, 275, 285, 351, 396, 410, 450, 544, 564, 611, 621, 641, 741, 751, 768, 821, 843, 876, 893, 905, 920, 931, 938, 952, 959, 999, 1021, 1026, 1049, 1092, 1118, 1146, 1172, 1183, 1210, 1228, 1244, 1249, 1291, 1321, 1335, 1360, 1383, 1400, 1421, 1434, 1452, 1472, 1477, 1496, 1508, 1550, 1643, 1700, 1792, 3032, 3048, 3066, 3083, 3108, 3121, 3129, 3137, 3145, 3182, 3239, 3254, 3266, 3291
Zero-point energy: 606.8 kJ/mol
Entropy at 298.15 K (vibrations below 60 cm^-1 counted as 60): 501.8 J/(mol K)
Rotational constants (GHz): 1.128, 0.419, 0.346

**C=CC[C@@H](C)OC(=O)CBr, C7H11BrO2**

Harmonic vibrations (cm^-1): 28, 37, 61, 91, 109, 154, 195, 210, 240, 345, 354, 429, 466, 483, 556, 646, 688, 777, 829, 901, 909, 932, 941, 971, 991, 1027, 1046, 1135, 1141, 1157, 1183, 1244, 1277, 1305, 1323, 1330, 1394, 1396, 1418, 1460, 1470, 1479, 1497, 1508, 1695, 1792, 3030, 3046, 3081, 3094, 3123, 3126, 3141, 3142, 3162, 3207, 3236
Zero-point energy: 448.7 kJ/mol
Entropy at 298.15 K (vibrations below 60 cm^-1 counted as 60): 460.0 J/(mol K)
Rotational constants (GHz): 1.196, 0.544, 0.405

**C=CC[C@@H](C)OC(=O)CC#CC, C10H14O2**

Harmonic vibrations (cm^-1): 17, 18, 31, 60, 76, 96, 125, 170, 200, 229, 233, 272, 308, 365, 381, 409, 436, 445, 535, 610, 703, 712, 812, 844, 890, 903, 936, 943, 966, 998, 1028, 1034, 1057, 1059, 1110, 1161, 1171, 1194, 1198, 1263, 1304, 1322, 1335, 1337, 1385, 1393, 1421, 1428, 1462, 1471, 1486, 1492, 1493, 1497, 1506, 1695, 1796, 2326, 3042, 3048, 3050, 3065, 3088, 3090, 3120, 3126, 3130, 3131, 3139, 3140, 3154, 3231
Zero-point energy: 572.4 kJ/mol
Entropy at 298.15 K (vibrations below 60 cm^-1 counted as 60): 503.9 J/(mol K)
Rotational constants (GHz): 0.995, 0.687, 0.473

**C=CC[C@@H](C)OC(=O)CC(=C)C, C10H16O2**

Harmonic vibrations (cm^-1): 17, 39, 66, 86, 93, 112, 134, 187, 217, 219, 241, 300, 361, 379, 420, 442, 450, 478, 500, 590, 647, 678, 768, 834, 881, 900, 916, 923, 937, 945, 953, 984, 1013, 1018, 1046, 1053, 1072, 1112, 1164, 1197, 1208, 1220, 1269, 1305, 1316, 1332, 1369, 1393, 1404, 1415, 1421, 1447, 1456, 1462, 1480, 1490, 1497, 1506, 1507, 1695, 1713, 1792, 3028, 3031, 3045, 3046, 3076, 3096, 3097, 3099, 3128, 3132, 3135, 3140, 3144, 3161, 3233, 3233
Zero-point energy: 633.3 kJ/mol
Entropy at 298.15 K (vibrations below 60 cm^-1 counted as 60): 494.0 J/(mol K)
Rotational constants (GHz): 1.467, 0.566, 0.454

**C=CC[C@@H](C)OC(=O)CC(F)F, C8H12F2O2**

Harmonic vibrations (cm^-1): 23, 40, 65, 88, 94, 113, 128, 217, 223, 250, 293, 361, 386, 421, 450, 477, 516, 564, 601, 649, 744, 856, 900, 909, 924, 940, 965, 992, 1019, 1047, 1083, 1108, 1110, 1154, 1167, 1199, 1226, 1260, 1269, 1306, 1332, 1352, 1387, 1403, 1409, 1423, 1451, 1457, 1464, 1480, 1497, 1507, 1695, 1793, 3030, 3049, 3076, 3078, 3102, 3131, 3132, 3138, 3141, 3147, 3162, 3235
Zero-point energy: 509.7 kJ/mol
Entropy at 298.15 K (vibrations below 60 cm^-1 counted as 60): 481.6 J/(mol K)
Rotational constants (GHz): 1.499, 0.478, 0.405

**C=CC[C@@H](C)OC(=O)CCCl, C8H13ClO2**

Harmonic vibrations (cm^-1): 21, 40, 58, 91, 96, 118, 167, 222, 235, 270, 307, 363, 401, 446, 475, 491, 585, 648, 680, 703, 856, 881, 908, 929, 938, 958, 980, 1000, 1018, 1047, 1074, 1112, 1165, 1178, 1199, 1240, 1254, 1269, 1306, 1332, 1335, 1378, 1402, 1418, 1424, 1457, 1463, 1480, 1483, 1497, 1507, 1695, 1793, 3029, 3046, 3047, 3077, 3100, 3106, 3129, 3130, 3137, 3142, 3160, 3172, 3236
Zero-point energy: 525.8 kJ/mol
Entropy at 298.15 K (vibrations below 60 cm^-1 counted as 60): 473.4 J/(mol K)
Rotational constants (GHz): 1.577, 0.494, 0.414